Calculated enthalpies of isomers (gas phase, 298.15 K, ±1.4 kJ/mol):

C7H9F3N2O3:

isomer	enthalpy above the lowest of these (kJ/mol)
C=C(OC(F)(F)F)[C@H]1[C@@H](NO)[C@H]1C(N)=O	10
C=C(OC(F)(F)F)[C@H]1[C@H](NO)[C@@H]1C(N)=O	0
C=C(OC(F)(F)F)[C@H]1[C@H](NO)[C@H]1C(N)=O	12
C=C(OC(F)(F)F)[C@H]1[C@@H](NO)[C@@H]1C(N)=O	4

C4H9ClFN:

isomer	enthalpy above the lowest of these (kJ/mol)
N[C@H](CF)CCCl	19
NCC[C@H](Cl)CF	26
N[C@H](Cl)CCCF	0

C4H7ClN2:

isomer	enthalpy above the lowest of these (kJ/mol)
N#C[C@H](CN)CCl	0
ClCC1=NNCC1	72